## Reaction energies, computed (isolated molecules, 298.15 K, ±4 kJ/mol)

| reaction | ΔH (kJ/mol) | ΔG (kJ/mol) |
| --- | --- | --- |
| NCC(=O)Nc1cccc([N+](=O)[O-])c1 + chlorine (ClCl) → NC(Cl)C(=O)Nc1cccc([N+](=O)[O-])c1 + hydrogen chloride (Cl) | -120 | -117 |